A relaxed molecule: calculated positions (bohr); atoms in the order of the SMILES, hydrogens last

C#CCC[C@H](O)CF

atom x y z
C1 -2.809 -1.476 -5.072
C2 -2.994 -1.276 -2.810
C3 -3.161 -0.966 -0.071
C4 -1.223 0.935 0.930
C5 1.462 -0.005 0.634
O6 1.704 -2.218 2.128
C7 3.335 1.963 1.488
F8 5.761 0.965 1.281
H9 -2.669 -1.667 -7.064
H10 -5.060 -0.337 0.418
H11 -2.857 -2.784 0.845
H12 -1.582 1.264 2.934
H13 -1.438 2.727 -0.064
H14 1.830 -0.450 -1.355
H15 3.427 -2.777 1.999
H16 3.035 2.449 3.467
H17 3.245 3.651 0.312